## Conformers (calculated, gas phase, atoms numbered as in the SMILES, hydrogens last, machine-learned potential, ±0.1 kcal/mol)

### NCC(=O)NCC(=O)O

conformer: shape | energy above the lowest (kcal/mol)
1: H10-N1-C2-C3 -149°; N1-C2-C3-O4 -170°; C2-C3-N5-C6 -177°; C3-N5-C6-C7 -75°; N5-C6-C7-O8 -123°; hydrogen bond O9-H···O4 1.75 Å | 0.00
2: H10-N1-C2-C3 155°; N1-C2-C3-O4 167°; C2-C3-N5-C6 -178°; C3-N5-C6-C7 -178°; N5-C6-C7-O8 -2° | 0.68
3: H10-N1-C2-C3 -161°; N1-C2-C3-O4 -160°; C2-C3-N5-C6 -169°; C3-N5-C6-C7 87°; N5-C6-C7-O8 2°; hydrogen bond N5-H···N1 2.16 Å | 0.69
4: H10-N1-C2-C3 -88°; N1-C2-C3-O4 171°; C2-C3-N5-C6 -169°; C3-N5-C6-C7 85°; N5-C6-C7-O8 4° | 1.03
5: H10-N1-C2-C3 87°; N1-C2-C3-O4 -169°; C2-C3-N5-C6 171°; C3-N5-C6-C7 -81°; N5-C6-C7-O8 179° | 2.27

### O=C(Oc1ccccc1)c1cocn1

1: O1-C2-O3-C4 -1°; C2-O3-C4-C5 124°; O1-C2-C10-C11 1° | 0.00
2: O1-C2-O3-C4 0°; C2-O3-C4-C5 92°; O1-C2-C10-C11 0° | 0.14
3: O1-C2-O3-C4 1°; C2-O3-C4-C5 -114°; O1-C2-C10-C11 -179° | 0.35
4: O1-C2-O3-C4 148°; C2-O3-C4-C5 135°; O1-C2-C10-C11 -19° | 4.74
5: O1-C2-O3-C4 153°; C2-O3-C4-C5 130°; O1-C2-C10-C11 160° | 6.10

### CO[C@@H]1CN(NC(C)=O)CCO1

1: C1-O2-C3-C4 -174°; C4-N5-N6-C7 118°; N5-N6-C7-C8 1°; O2 on C3 equatorial; N6 on N5 equatorial | 0.00
2: C1-O2-C3-C4 -174°; C4-N5-N6-C7 61°; N5-N6-C7-C8 -176°; O2 on C3 axial; N6 on N5 equatorial | 0.07
3: C1-O2-C3-C4 -76°; C4-N5-N6-C7 -120°; N5-N6-C7-C8 2°; O2 on C3 axial; N6 on N5 equatorial | 2.90
4: C1-O2-C3-C4 -71°; C4-N5-N6-C7 63°; N5-N6-C7-C8 178°; O2 on C3 axial; N6 on N5 equatorial | 3.49
5: C1-O2-C3-C4 -174°; C4-N5-N6-C7 61°; N5-N6-C7-C8 1°; O2 on C3 axial; N6 on N5 equatorial | 4.66

### COC(=O)/C=C(/O)CC(F)(F)F

1: C1-O2-C3-O4 0°; O2-C3-C5-C6 -178°; C5-C6-O7-H17 -169°; C5-C6-C8-C9 120°; C6-C8-C9-F10 63° | 0.00
2: C1-O2-C3-O4 -1°; O2-C3-C5-C6 -176°; C5-C6-O7-H17 -2°; C5-C6-C8-C9 97°; C6-C8-C9-F10 61° | 0.04
3: C1-O2-C3-O4 2°; O2-C3-C5-C6 5°; C5-C6-O7-H17 -3°; C5-C6-C8-C9 95°; C6-C8-C9-F10 -60° | 1.99

### CC(=O)Cc1cc(-c2ccccc2)[nH]n1

1: C1-C2-C4-C5 75°; C2-C4-C5-C6 74°; C6-C7-C8-C9 154° | 0.00
2: C1-C2-C4-C5 -76°; C2-C4-C5-C6 -69°; C6-C7-C8-C9 154° | 0.02
3: C1-C2-C4-C5 52°; C2-C4-C5-C6 74°; C6-C7-C8-C9 29° | 0.10

### CC[C@@H](O)C(=O)CC(C)C

1: C1-C2-C3-O4 58°; C2-C3-O4-H17 125°; C2-C3-C5-O6 -123°; C3-C5-C7-C8 158°; C5-C7-C8-C9 171°; hydrogen bond O4-H···O6 1.97 Å | 0.00
2: C1-C2-C3-O4 -67°; C2-C3-O4-H17 120°; C2-C3-C5-O6 -117°; C3-C5-C7-C8 -166°; C5-C7-C8-C9 69°; hydrogen bond O4-H···O6 1.97 Å | 0.03
3: C1-C2-C3-O4 -65°; C2-C3-O4-H17 124°; C2-C3-C5-O6 -122°; C3-C5-C7-C8 56°; C5-C7-C8-C9 59°; hydrogen bond O4-H···O6 1.97 Å | 0.38
4: C1-C2-C3-O4 60°; C2-C3-O4-H17 111°; C2-C3-C5-O6 -108°; C3-C5-C7-C8 90°; C5-C7-C8-C9 68°; hydrogen bond O4-H···O6 2.00 Å | 1.06
5: C1-C2-C3-O4 -64°; C2-C3-O4-H17 125°; C2-C3-C5-O6 -122°; C3-C5-C7-C8 165°; C5-C7-C8-C9 -58°; hydrogen bond O4-H···O6 1.97 Å | 1.40